## Bond dissociation enthalpies (computed, gas phase, 298.15 K, some bonds left out, from a machine-learned potential, ±0.6 kcal/mol)

### C=Cc1cc(N)nc(C(C)C)c1

{"bond": "C-C", "radicals_formed": "C=Cc1cc(N)nc([CH]C)c1 + [CH3] (methyl radical)", "bond_dissociation_enthalpy_kcal_per_mol": 77.1}
{"bond": "C-H", "radicals_formed": "C=Cc1cc(N)nc([C](C)C)c1 + [H] (hydrogen atom)", "bond_dissociation_enthalpy_kcal_per_mol": 86.7}
{"bond": "N-H", "radicals_formed": "C=Cc1cc([NH])nc(C(C)C)c1 + [H] (hydrogen atom)", "bond_dissociation_enthalpy_kcal_per_mol": 94.9}
{"bond": "C-C", "radicals_formed": "C=Cc1c[c]nc(N)c1 + C[CH]C (isopropyl radical)", "bond_dissociation_enthalpy_kcal_per_mol": 98.6}
{"bond": "C-H", "radicals_formed": "[CH2]C(C)c1cc(C=C)cc(N)n1 + [H] (hydrogen atom)", "bond_dissociation_enthalpy_kcal_per_mol": 102.3}
{"bond": "C-H", "radicals_formed": "C=[C]c1cc(N)nc(C(C)C)c1 + [H] (hydrogen atom)", "bond_dissociation_enthalpy_kcal_per_mol": 104.3}
{"bond": "C-N", "radicals_formed": "C=Cc1c[c]nc(C(C)C)c1 + [NH2] (amino radical)", "bond_dissociation_enthalpy_kcal_per_mol": 104.8}
{"bond": "C-H", "radicals_formed": "[CH]=Cc1cc(N)nc(C(C)C)c1 + [H] (hydrogen atom)", "bond_dissociation_enthalpy_kcal_per_mol": 111.1}
{"bond": "C-H", "radicals_formed": "C=Cc1[c]c(N)nc(C(C)C)c1 + [H] (hydrogen atom)", "bond_dissociation_enthalpy_kcal_per_mol": 113.2}
{"bond": "C-H", "radicals_formed": "C=Cc1[c]c(C(C)C)nc(N)c1 + [H] (hydrogen atom)", "bond_dissociation_enthalpy_kcal_per_mol": 113.7}
{"bond": "C-C", "radicals_formed": "[CH]=C (vinyl radical) + CC(C)c1c[c]cc(N)n1", "bond_dissociation_enthalpy_kcal_per_mol": 115.5}

### NC1NC(=O)C1CCl

{"bond": "C-Cl", "radicals_formed": "[CH2]C1C(=O)NC1N + [Cl] (chlorine atom)", "bond_dissociation_enthalpy_kcal_per_mol": 84.0}
{"bond": "C-C", "radicals_formed": "NC1[CH]C(=O)N1 + [CH2]Cl", "bond_dissociation_enthalpy_kcal_per_mol": 89.3}
{"bond": "C-N", "radicals_formed": "[NH2] (amino radical) + O=C1N[CH]C1CCl", "bond_dissociation_enthalpy_kcal_per_mol": 90.1}
{"bond": "C-H", "radicals_formed": "N[C]1NC(=O)C1CCl + [H] (hydrogen atom)", "bond_dissociation_enthalpy_kcal_per_mol": 96.7}
{"bond": "C-H", "radicals_formed": "NC1NC(=O)C1[CH]Cl + [H] (hydrogen atom)", "bond_dissociation_enthalpy_kcal_per_mol": 96.9}
{"bond": "C-H", "radicals_formed": "NC1NC(=O)[C]1CCl + [H] (hydrogen atom)", "bond_dissociation_enthalpy_kcal_per_mol": 98.0}
{"bond": "N-H", "radicals_formed": "[NH]C1NC(=O)C1CCl + [H] (hydrogen atom)", "bond_dissociation_enthalpy_kcal_per_mol": 101.8}
{"bond": "N-H", "radicals_formed": "NC1[N]C(=O)C1CCl + [H] (hydrogen atom)", "bond_dissociation_enthalpy_kcal_per_mol": 109.4}

### NCc1cc2cccc(C3CC3)c2[nH]1

{"bond": "C-N", "radicals_formed": "[NH2] (amino radical) + [CH2]c1cc2cccc(C3CC3)c2[nH]1", "bond_dissociation_enthalpy_kcal_per_mol": 71.8}
{"bond": "C-H", "radicals_formed": "N[CH]c1cc2cccc(C3CC3)c2[nH]1 + [H] (hydrogen atom)", "bond_dissociation_enthalpy_kcal_per_mol": 81.8}
{"bond": "N-H", "radicals_formed": "NCC1=Cc2cccc(C3CC3)c2[N]1 + [H] (hydrogen atom)", "bond_dissociation_enthalpy_kcal_per_mol": 91.6}
{"bond": "C-H", "radicals_formed": "NCc1cc2cccc([C]3CC3)c2[nH]1 + [H] (hydrogen atom)", "bond_dissociation_enthalpy_kcal_per_mol": 96.2}
{"bond": "N-H", "radicals_formed": "[NH]Cc1cc2cccc(C3CC3)c2[nH]1 + [H] (hydrogen atom)", "bond_dissociation_enthalpy_kcal_per_mol": 100.5}
{"bond": "C-C", "radicals_formed": "[CH2]N + [c]1cc2cccc(C3CC3)c2[nH]1", "bond_dissociation_enthalpy_kcal_per_mol": 104.6}
{"bond": "C-H", "radicals_formed": "NCc1cc2cccc(C3[CH]C3)c2[nH]1 + [H] (hydrogen atom)", "bond_dissociation_enthalpy_kcal_per_mol": 108.9}
{"bond": "C-H", "radicals_formed": "NCc1cc2c[c]cc(C3CC3)c2[nH]1 + [H] (hydrogen atom)", "bond_dissociation_enthalpy_kcal_per_mol": 112.8}
{"bond": "C-H", "radicals_formed": "NCc1cc2[c]ccc(C3CC3)c2[nH]1 + [H] (hydrogen atom)", "bond_dissociation_enthalpy_kcal_per_mol": 113.0}
{"bond": "C-H", "radicals_formed": "NCc1cc2cc[c]c(C3CC3)c2[nH]1 + [H] (hydrogen atom)", "bond_dissociation_enthalpy_kcal_per_mol": 113.2}
{"bond": "C-C", "radicals_formed": "NCc1cc2ccc[c]c2[nH]1 + [CH]1CC1", "bond_dissociation_enthalpy_kcal_per_mol": 113.8}
{"bond": "C-H", "radicals_formed": "NCc1[c]c2cccc(C3CC3)c2[nH]1 + [H] (hydrogen atom)", "bond_dissociation_enthalpy_kcal_per_mol": 119.6}

### NCC(=O)C=C(O)c1ccc(Cl)cc1

{"bond": "C-H", "radicals_formed": "N[CH]C(=O)C=C(O)c1ccc(Cl)cc1 + [H] (hydrogen atom)", "bond_dissociation_enthalpy_kcal_per_mol": 74.6}
{"bond": "C-N", "radicals_formed": "[NH2] (amino radical) + [CH2]C(=O)C=C(O)c1ccc(Cl)cc1", "bond_dissociation_enthalpy_kcal_per_mol": 80.0}
{"bond": "C-C", "radicals_formed": "[CH2]N + O=[C]C=C(O)c1ccc(Cl)cc1", "bond_dissociation_enthalpy_kcal_per_mol": 82.0}
{"bond": "O-H", "radicals_formed": "NCC(=O)C=C([O])c1ccc(Cl)cc1 + [H] (hydrogen atom)", "bond_dissociation_enthalpy_kcal_per_mol": 95.7}
{"bond": "C-Cl", "radicals_formed": "NCC(=O)C=C(O)c1cc[c]cc1 + [Cl] (chlorine atom)", "bond_dissociation_enthalpy_kcal_per_mol": 97.0}
{"bond": "N-H", "radicals_formed": "[NH]CC(=O)C=C(O)c1ccc(Cl)cc1 + [H] (hydrogen atom)", "bond_dissociation_enthalpy_kcal_per_mol": 100.4}
{"bond": "C-C", "radicals_formed": "NC[C]=O + [CH]=C(O)c1ccc(Cl)cc1", "bond_dissociation_enthalpy_kcal_per_mol": 109.6}
{"bond": "C-H", "radicals_formed": "NCC(=O)C=C(O)c1[c]cc(Cl)cc1 + [H] (hydrogen atom)", "bond_dissociation_enthalpy_kcal_per_mol": 112.1}
{"bond": "C-O", "radicals_formed": "NCC(=O)C=[C]c1ccc(Cl)cc1 + [OH] (hydroxyl radical)", "bond_dissociation_enthalpy_kcal_per_mol": 113.5}
{"bond": "C-H", "radicals_formed": "NCC(=O)C=C(O)c1c[c]c(Cl)cc1 + [H] (hydrogen atom)", "bond_dissociation_enthalpy_kcal_per_mol": 114.6}
{"bond": "C-H", "radicals_formed": "NCC(=O)[C]=C(O)c1ccc(Cl)cc1 + [H] (hydrogen atom)", "bond_dissociation_enthalpy_kcal_per_mol": 115.3}